**Bond dissociation enthalpy by substituent (computed, gas phase, 298.15 K, from a machine-learned potential, ±2 kJ/mol)**

{"substituent": "nitro", "molecule": "NCC(=O)NC[N+](=O)[O-]", "product": "N[CH]C(=O)NC[N+](=O)[O-] + [H]", "bond_dissociation_enthalpy_kj_per_mol": 344}
{"substituent": "hydroxymethyl", "molecule": "NCC(=O)NCCO", "product": "N[CH]C(=O)NCCO + [H]", "bond_dissociation_enthalpy_kj_per_mol": 366}
{"substituent": "vinyl", "molecule": "C=CCNC(=O)CN", "product": "C=CCNC(=O)[CH]N + [H]", "bond_dissociation_enthalpy_kj_per_mol": 366}
{"substituent": "isopropyl", "molecule": "CC(C)CNC(=O)CN", "product": "CC(C)CNC(=O)[CH]N + [H]", "bond_dissociation_enthalpy_kj_per_mol": 367}
{"substituent": "cyano", "molecule": "N#CCNC(=O)CN", "product": "N#CCNC(=O)[CH]N + [H]", "bond_dissociation_enthalpy_kj_per_mol": 364}
{"substituent": "mercapto", "molecule": "NCC(=O)NCS", "product": "N[CH]C(=O)NCS + [H]", "bond_dissociation_enthalpy_kj_per_mol": 362}
{"substituent": "formyl", "molecule": "NCC(=O)NCC=O", "product": "N[CH]C(=O)NCC=O + [H]", "bond_dissociation_enthalpy_kj_per_mol": 362}
{"substituent": "phenyl", "molecule": "NCC(=O)NCc1ccccc1", "product": "N[CH]C(=O)NCc1ccccc1 + [H]", "bond_dissociation_enthalpy_kj_per_mol": 365}
{"substituent": "carbamoyl", "molecule": "NCC(=O)NCC(N)=O", "product": "N[CH]C(=O)NCC(N)=O + [H]", "bond_dissociation_enthalpy_kj_per_mol": 364}
{"substituent": "4-fluorophenyl", "molecule": "NCC(=O)NCc1ccc(F)cc1", "product": "N[CH]C(=O)NCc1ccc(F)cc1 + [H]", "bond_dissociation_enthalpy_kj_per_mol": 365}
{"substituent": "methoxymethyl", "molecule": "COCCNC(=O)CN", "product": "COCCNC(=O)[CH]N + [H]", "bond_dissociation_enthalpy_kj_per_mol": 363}
{"substituent": "methyl", "molecule": "CCNC(=O)CN", "product": "CCNC(=O)[CH]N + [H]", "bond_dissociation_enthalpy_kj_per_mol": 366}
{"substituent": "methylsulfinyl", "molecule": "CS(=O)CNC(=O)CN", "product": "CS(=O)CNC(=O)[CH]N + [H]", "bond_dissociation_enthalpy_kj_per_mol": 357}
{"substituent": "fluoromethyl", "molecule": "NCC(=O)NCCF", "product": "N[CH]C(=O)NCCF + [H]", "bond_dissociation_enthalpy_kj_per_mol": 347}
{"substituent": "acetamido", "molecule": "CC(=O)NCNC(=O)CN", "product": "CC(=O)NCNC(=O)[CH]N + [H]", "bond_dissociation_enthalpy_kj_per_mol": 358}
{"substituent": "propargyl", "molecule": "C#CCCNC(=O)CN", "product": "C#CCCNC(=O)[CH]N + [H]", "bond_dissociation_enthalpy_kj_per_mol": 363}
{"substituent": "bromo", "molecule": "NCC(=O)NCBr", "product": "N[CH]C(=O)NCBr + [H]", "bond_dissociation_enthalpy_kj_per_mol": 364}
{"substituent": "fluoro", "molecule": "NCC(=O)NCF", "product": "N[CH]C(=O)NCF + [H]", "bond_dissociation_enthalpy_kj_per_mol": 345}
{"substituent": "4-methylphenyl", "molecule": "Cc1ccc(CNC(=O)CN)cc1", "product": "Cc1ccc(CNC(=O)[CH]N)cc1 + [H]", "bond_dissociation_enthalpy_kj_per_mol": 349}
{"substituent": "benzyl", "molecule": "NCC(=O)NCCc1ccccc1", "product": "N[CH]C(=O)NCCc1ccccc1 + [H]", "bond_dissociation_enthalpy_kj_per_mol": 348}
{"substituent": "ethyl", "molecule": "CCCNC(=O)CN", "product": "CCCNC(=O)[CH]N + [H]", "bond_dissociation_enthalpy_kj_per_mol": 367}
{"substituent": "cyclopropyl", "molecule": "NCC(=O)NCC1CC1", "product": "N[CH]C(=O)NCC1CC1 + [H]", "bond_dissociation_enthalpy_kj_per_mol": 349}
{"substituent": "difluoromethyl", "molecule": "NCC(=O)NCC(F)F", "product": "N[CH]C(=O)NCC(F)F + [H]", "bond_dissociation_enthalpy_kj_per_mol": 363}
{"substituent": "tert-butyl", "molecule": "CC(C)(C)CNC(=O)CN", "product": "CC(C)(C)CNC(=O)[CH]N + [H]", "bond_dissociation_enthalpy_kj_per_mol": 361}
{"substituent": "H", "molecule": "CNC(=O)CN", "product": "CNC(=O)[CH]N + [H]", "bond_dissociation_enthalpy_kj_per_mol": 349}
{"substituent": "carboxymethyl", "molecule": "NCC(=O)NCCC(=O)O", "product": "N[CH]C(=O)NCCC(=O)O + [H]", "bond_dissociation_enthalpy_kj_per_mol": 345}
{"substituent": "acetoxy", "molecule": "CC(=O)OCNC(=O)CN", "product": "CC(=O)OCNC(=O)[CH]N + [H]", "bond_dissociation_enthalpy_kj_per_mol": 358}
{"substituent": "acetyl", "molecule": "CC(=O)CNC(=O)CN", "product": "CC(=O)CNC(=O)[CH]N + [H]", "bond_dissociation_enthalpy_kj_per_mol": 345}
{"substituent": "methylthio", "molecule": "CSCNC(=O)CN", "product": "CSCNC(=O)[CH]N + [H]", "bond_dissociation_enthalpy_kj_per_mol": 346}
{"substituent": "amino", "molecule": "NCNC(=O)CN", "product": "N[CH]C(=O)NCN + [H]", "bond_dissociation_enthalpy_kj_per_mol": 364}
{"substituent": "ethynyl", "molecule": "C#CCNC(=O)CN", "product": "C#CCNC(=O)[CH]N + [H]", "bond_dissociation_enthalpy_kj_per_mol": 355}
{"substituent": "hydroxy", "molecule": "NCC(=O)NCO", "product": "N[CH]C(=O)NCO + [H]", "bond_dissociation_enthalpy_kj_per_mol": 359}
{"substituent": "methylsulfonyl", "molecule": "CS(=O)(=O)CNC(=O)CN", "product": "CS(=O)(=O)CNC(=O)[CH]N + [H]", "bond_dissociation_enthalpy_kj_per_mol": 361}
{"substituent": "methoxycarbonyl", "molecule": "COC(=O)CNC(=O)CN", "product": "COC(=O)CNC(=O)[CH]N + [H]", "bond_dissociation_enthalpy_kj_per_mol": 362}
{"substituent": "chloro", "molecule": "NCC(=O)NCCl", "product": "N[CH]C(=O)NCCl + [H]", "bond_dissociation_enthalpy_kj_per_mol": 349}
{"substituent": "dimethylamino", "molecule": "CN(C)CNC(=O)CN", "product": "CN(C)CNC(=O)[CH]N + [H]", "bond_dissociation_enthalpy_kj_per_mol": 349}
{"substituent": "methoxy", "molecule": "COCNC(=O)CN", "product": "COCNC(=O)[CH]N + [H]", "bond_dissociation_enthalpy_kj_per_mol": 374}
{"substituent": "carboxy", "molecule": "NCC(=O)NCC(=O)O", "product": "N[CH]C(=O)NCC(=O)O + [H]", "bond_dissociation_enthalpy_kj_per_mol": 364}
{"substituent": "aminomethyl", "molecule": "NCCNC(=O)CN", "product": "N[CH]C(=O)NCCN + [H]", "bond_dissociation_enthalpy_kj_per_mol": 347}
{"substituent": "4-nitrophenyl", "molecule": "NCC(=O)NCc1ccc([N+](=O)[O-])cc1", "product": "N[CH]C(=O)NCc1ccc([N+](=O)[O-])cc1 + [H]", "bond_dissociation_enthalpy_kj_per_mol": 365}

{"substituent": "hydroxy", "molecule": "CSCNS(=O)(=O)CO", "product": "CSC[N]S(=O)(=O)CO + [H]", "bond_dissociation_enthalpy_kj_per_mol": 429}
{"substituent": "methylthio", "molecule": "CSCNS(=O)(=O)CSC", "product": "CSC[N]S(=O)(=O)CSC + [H]", "bond_dissociation_enthalpy_kj_per_mol": 426}
{"substituent": "fluoro", "molecule": "CSCNS(=O)(=O)CF", "product": "CSC[N]S(=O)(=O)CF + [H]", "bond_dissociation_enthalpy_kj_per_mol": 430}
{"substituent": "cyano", "molecule": "CSCNS(=O)(=O)CC#N", "product": "CSC[N]S(=O)(=O)CC#N + [H]", "bond_dissociation_enthalpy_kj_per_mol": 436}
{"substituent": "phenyl", "molecule": "CSCNS(=O)(=O)Cc1ccccc1", "product": "CSC[N]S(=O)(=O)Cc1ccccc1 + [H]", "bond_dissociation_enthalpy_kj_per_mol": 421}
{"substituent": "methoxycarbonyl", "molecule": "COC(=O)CS(=O)(=O)NCSC", "product": "COC(=O)CS(=O)(=O)[N]CSC + [H]", "bond_dissociation_enthalpy_kj_per_mol": 432}
{"substituent": "cyclopropyl", "molecule": "CSCNS(=O)(=O)CC1CC1", "product": "CSC[N]S(=O)(=O)CC1CC1 + [H]", "bond_dissociation_enthalpy_kj_per_mol": 422}
{"substituent": "methoxy", "molecule": "COCS(=O)(=O)NCSC", "product": "COCS(=O)(=O)[N]CSC + [H]", "bond_dissociation_enthalpy_kj_per_mol": 429}
{"substituent": "ethyl", "molecule": "CCCS(=O)(=O)NCSC", "product": "CCCS(=O)(=O)[N]CSC + [H]", "bond_dissociation_enthalpy_kj_per_mol": 422}
{"substituent": "chloro", "molecule": "CSCNS(=O)(=O)CCl", "product": "CSC[N]S(=O)(=O)CCl + [H]", "bond_dissociation_enthalpy_kj_per_mol": 428}
{"substituent": "aminomethyl", "molecule": "CSCNS(=O)(=O)CCN", "product": "CSC[N]S(=O)(=O)CCN + [H]", "bond_dissociation_enthalpy_kj_per_mol": 423}
{"substituent": "methylsulfonyl", "molecule": "CSCNS(=O)(=O)CS(C)(=O)=O", "product": "CSC[N]S(=O)(=O)CS(C)(=O)=O + [H]", "bond_dissociation_enthalpy_kj_per_mol": 435}
{"substituent": "acetoxy", "molecule": "CSCNS(=O)(=O)COC(C)=O", "product": "CSC[N]S(=O)(=O)COC(C)=O + [H]", "bond_dissociation_enthalpy_kj_per_mol": 423}
{"substituent": "benzyl", "molecule": "CSCNS(=O)(=O)CCc1ccccc1", "product": "CSC[N]S(=O)(=O)CCc1ccccc1 + [H]", "bond_dissociation_enthalpy_kj_per_mol": 421}
{"substituent": "hydroxymethyl", "molecule": "CSCNS(=O)(=O)CCO", "product": "CSC[N]S(=O)(=O)CCO + [H]", "bond_dissociation_enthalpy_kj_per_mol": 426}
{"substituent": "isopropyl", "molecule": "CSCNS(=O)(=O)CC(C)C", "product": "CSC[N]S(=O)(=O)CC(C)C + [H]", "bond_dissociation_enthalpy_kj_per_mol": 421}
{"substituent": "carboxy", "molecule": "CSCNS(=O)(=O)CC(=O)O", "product": "CSC[N]S(=O)(=O)CC(=O)O + [H]", "bond_dissociation_enthalpy_kj_per_mol": 437}
{"substituent": "H", "molecule": "CSCNS(C)(=O)=O", "product": "CSC[N]S(C)(=O)=O + [H]", "bond_dissociation_enthalpy_kj_per_mol": 421}
{"substituent": "amino", "molecule": "CSCNS(=O)(=O)CN", "product": "CSC[N]S(=O)(=O)CN + [H]", "bond_dissociation_enthalpy_kj_per_mol": 423}
{"substituent": "bromo", "molecule": "CSCNS(=O)(=O)CBr", "product": "CSC[N]S(=O)(=O)CBr + [H]", "bond_dissociation_enthalpy_kj_per_mol": 430}
{"substituent": "dimethylamino", "molecule": "CSCNS(=O)(=O)CN(C)C", "product": "CSC[N]S(=O)(=O)CN(C)C + [H]", "bond_dissociation_enthalpy_kj_per_mol": 426}
{"substituent": "nitro", "molecule": "CSCNS(=O)(=O)C[N+](=O)[O-]", "product": "CSC[N]S(=O)(=O)C[N+](=O)[O-] + [H]", "bond_dissociation_enthalpy_kj_per_mol": 439}
{"substituent": "mercapto", "molecule": "CSCNS(=O)(=O)CS", "product": "CSC[N]S(=O)(=O)CS + [H]", "bond_dissociation_enthalpy_kj_per_mol": 428}
{"substituent": "vinyl", "molecule": "C=CCS(=O)(=O)NCSC", "product": "C=CCS(=O)(=O)[N]CSC + [H]", "bond_dissociation_enthalpy_kj_per_mol": 427}
{"substituent": "formyl", "molecule": "CSCNS(=O)(=O)CC=O", "product": "CSC[N]S(=O)(=O)CC=O + [H]", "bond_dissociation_enthalpy_kj_per_mol": 425}
{"substituent": "acetyl", "molecule": "CSCNS(=O)(=O)CC(C)=O", "product": "CSC[N]S(=O)(=O)CC(C)=O + [H]", "bond_dissociation_enthalpy_kj_per_mol": 433}
{"substituent": "carbamoyl", "molecule": "CSCNS(=O)(=O)CC(N)=O", "product": "CSC[N]S(=O)(=O)CC(N)=O + [H]", "bond_dissociation_enthalpy_kj_per_mol": 436}
{"substituent": "methyl", "molecule": "CCS(=O)(=O)NCSC", "product": "CCS(=O)(=O)[N]CSC + [H]", "bond_dissociation_enthalpy_kj_per_mol": 427}
{"substituent": "trifluoromethyl", "molecule": "CSCNS(=O)(=O)CC(F)(F)F", "product": "CSC[N]S(=O)(=O)CC(F)(F)F + [H]", "bond_dissociation_enthalpy_kj_per_mol": 429}
{"substituent": "ethynyl", "molecule": "C#CCS(=O)(=O)NCSC", "product": "C#CCS(=O)(=O)[N]CSC + [H]", "bond_dissociation_enthalpy_kj_per_mol": 429}
{"substituent": "tert-butyl", "molecule": "CSCNS(=O)(=O)CC(C)(C)C", "product": "CSC[N]S(=O)(=O)CC(C)(C)C + [H]", "bond_dissociation_enthalpy_kj_per_mol": 421}
{"substituent": "acetamido", "molecule": "CSCNS(=O)(=O)CNC(C)=O", "product": "CSC[N]S(=O)(=O)CNC(C)=O + [H]", "bond_dissociation_enthalpy_kj_per_mol": 440}

{"substituent": "cyano", "molecule": "N#Cc1ccc2c(Br)c[nH]c2c1", "product": "N#Cc1ccc2c(c1)[N]C=C2Br + [H]", "bond_dissociation_enthalpy_kj_per_mol": 379}
{"substituent": "phenyl", "molecule": "Brc1c[nH]c2cc(-c3ccccc3)ccc12", "product": "BrC1=C[N]c2cc(-c3ccccc3)ccc21 + [H]", "bond_dissociation_enthalpy_kj_per_mol": 370}
{"substituent": "acetoxy", "molecule": "CC(=O)Oc1ccc2c(Br)c[nH]c2c1", "product": "CC(=O)Oc1ccc2c(c1)[N]C=C2Br + [H]", "bond_dissociation_enthalpy_kj_per_mol": 372}
{"substituent": "benzyl", "molecule": "Brc1c[nH]c2cc(Cc3ccccc3)ccc12", "product": "BrC1=C[N]c2cc(Cc3ccccc3)ccc21 + [H]", "bond_dissociation_enthalpy_kj_per_mol": 370}
{"substituent": "trifluoromethyl", "molecule": "FC(F)(F)c1ccc2c(Br)c[nH]c2c1", "product": "FC(F)(F)c1ccc2c(c1)[N]C=C2Br + [H]", "bond_dissociation_enthalpy_kj_per_mol": 380}
{"substituent": "acetyl", "molecule": "CC(=O)c1ccc2c(Br)c[nH]c2c1", "product": "CC(=O)c1ccc2c(c1)[N]C=C2Br + [H]", "bond_dissociation_enthalpy_kj_per_mol": 378}
{"substituent": "methylthio", "molecule": "CSc1ccc2c(Br)c[nH]c2c1", "product": "CSc1ccc2c(c1)[N]C=C2Br + [H]", "bond_dissociation_enthalpy_kj_per_mol": 363}
{"substituent": "hydroxymethyl", "molecule": "OCc1ccc2c(Br)c[nH]c2c1", "product": "OCc1ccc2c(c1)[N]C=C2Br + [H]", "bond_dissociation_enthalpy_kj_per_mol": 372}
{"substituent": "vinyl", "molecule": "C=Cc1ccc2c(Br)c[nH]c2c1", "product": "C=Cc1ccc2c(c1)[N]C=C2Br + [H]", "bond_dissociation_enthalpy_kj_per_mol": 368}
{"substituent": "acetamido", "molecule": "CC(=O)Nc1ccc2c(Br)c[nH]c2c1", "product": "CC(=O)Nc1ccc2c(c1)[N]C=C2Br + [H]", "bond_dissociation_enthalpy_kj_per_mol": 370}
{"substituent": "ethynyl", "molecule": "C#Cc1ccc2c(Br)c[nH]c2c1", "product": "C#Cc1ccc2c(c1)[N]C=C2Br + [H]", "bond_dissociation_enthalpy_kj_per_mol": 372}
{"substituent": "H", "molecule": "Brc1c[nH]c2ccccc12", "product": "BrC1=C[N]c2ccccc21 + [H]", "bond_dissociation_enthalpy_kj_per_mol": 373}
{"substituent": "mercapto", "molecule": "Sc1ccc2c(Br)c[nH]c2c1", "product": "Sc1ccc2c(c1)[N]C=C2Br + [H]", "bond_dissociation_enthalpy_kj_per_mol": 367}
{"substituent": "bromo", "molecule": "Brc1ccc2c(Br)c[nH]c2c1", "product": "BrC1=C[N]c2cc(Br)ccc21 + [H]", "bond_dissociation_enthalpy_kj_per_mol": 374}
{"substituent": "fluoro", "molecule": "Fc1ccc2c(Br)c[nH]c2c1", "product": "Fc1ccc2c(c1)[N]C=C2Br + [H]", "bond_dissociation_enthalpy_kj_per_mol": 371}
{"substituent": "formyl", "molecule": "O=Cc1ccc2c(Br)c[nH]c2c1", "product": "O=Cc1ccc2c(c1)[N]C=C2Br + [H]", "bond_dissociation_enthalpy_kj_per_mol": 379}
{"substituent": "isopropyl", "molecule": "CC(C)c1ccc2c(Br)c[nH]c2c1", "product": "CC(C)c1ccc2c(c1)[N]C=C2Br + [H]", "bond_dissociation_enthalpy_kj_per_mol": 370}
{"substituent": "hydroxy", "molecule": "Oc1ccc2c(Br)c[nH]c2c1", "product": "Oc1ccc2c(c1)[N]C=C2Br + [H]", "bond_dissociation_enthalpy_kj_per_mol": 365}
{"substituent": "amino", "molecule": "Nc1ccc2c(Br)c[nH]c2c1", "product": "Nc1ccc2c(c1)[N]C=C2Br + [H]", "bond_dissociation_enthalpy_kj_per_mol": 356}
{"substituent": "carboxy", "molecule": "O=C(O)c1ccc2c(Br)c[nH]c2c1", "product": "O=C(O)c1ccc2c(c1)[N]C=C2Br + [H]", "bond_dissociation_enthalpy_kj_per_mol": 379}
{"substituent": "methoxycarbonyl", "molecule": "COC(=O)c1ccc2c(Br)c[nH]c2c1", "product": "COC(=O)c1ccc2c(c1)[N]C=C2Br + [H]", "bond_dissociation_enthalpy_kj_per_mol": 378}
{"substituent": "dimethylamino", "molecule": "CN(C)c1ccc2c(Br)c[nH]c2c1", "product": "CN(C)c1ccc2c(c1)[N]C=C2Br + [H]", "bond_dissociation_enthalpy_kj_per_mol": 352}
{"substituent": "ethyl", "molecule": "CCc1ccc2c(Br)c[nH]c2c1", "product": "CCc1ccc2c(c1)[N]C=C2Br + [H]", "bond_dissociation_enthalpy_kj_per_mol": 370}
{"substituent": "methyl", "molecule": "Cc1ccc2c(Br)c[nH]c2c1", "product": "Cc1ccc2c(c1)[N]C=C2Br + [H]", "bond_dissociation_enthalpy_kj_per_mol": 370}
{"substituent": "methylsulfonyl", "molecule": "CS(=O)(=O)c1ccc2c(Br)c[nH]c2c1", "product": "CS(=O)(=O)c1ccc2c(c1)[N]C=C2Br + [H]", "bond_dissociation_enthalpy_kj_per_mol": 382}
{"substituent": "tert-butyl", "molecule": "CC(C)(C)c1ccc2c(Br)c[nH]c2c1", "product": "CC(C)(C)c1ccc2c(c1)[N]C=C2Br + [H]", "bond_dissociation_enthalpy_kj_per_mol": 370}
{"substituent": "chloro", "molecule": "Clc1ccc2c(Br)c[nH]c2c1", "product": "Clc1ccc2c(c1)[N]C=C2Br + [H]", "bond_dissociation_enthalpy_kj_per_mol": 373}
{"substituent": "aminomethyl", "molecule": "NCc1ccc2c(Br)c[nH]c2c1", "product": "NCc1ccc2c(c1)[N]C=C2Br + [H]", "bond_dissociation_enthalpy_kj_per_mol": 372}
{"substituent": "methoxy", "molecule": "COc1ccc2c(Br)c[nH]c2c1", "product": "COc1ccc2c(c1)[N]C=C2Br + [H]", "bond_dissociation_enthalpy_kj_per_mol": 364}
{"substituent": "nitro", "molecule": "O=[N+]([O-])c1ccc2c(Br)c[nH]c2c1", "product": "O=[N+]([O-])c1ccc2c(c1)[N]C=C2Br + [H]", "bond_dissociation_enthalpy_kj_per_mol": 382}
{"substituent": "carbamoyl", "molecule": "NC(=O)c1ccc2c(Br)c[nH]c2c1", "product": "NC(=O)c1ccc2c(c1)[N]C=C2Br + [H]", "bond_dissociation_enthalpy_kj_per_mol": 378}
{"substituent": "cyclopropyl", "molecule": "Brc1c[nH]c2cc(C3CC3)ccc12", "product": "BrC1=C[N]c2cc(C3CC3)ccc21 + [H]", "bond_dissociation_enthalpy_kj_per_mol": 367}